One bond to hydrogen stretched or pressed, calculated positions (Å) and forces (eV/Å, ±0.009). Atoms in the order of the SMILES, hydrogens last

molecule	bond	relaxed length (Å)	length (Å)	force on H, away from its neighbour (eV/Å)	energy above the relaxed shape (eV)
CC(=O)N[C@@H]1NC(=O)[C@@H]1Cl	C1–H13	1.089	0.958	6.399	0.367
COC(=O)[C@@H]1C[C@H]1F	C1–H11	1.087	0.956	6.499	0.373
CO/C=C\C1CCC1	C1–H11	1.091	1.200	-2.569	0.155
F[C@@H]1CN1	C3–H6	1.080	0.994	3.858	0.153
C=CO[C@@H](/C=C/CCl)C1CCC1	C1–H14	1.078	0.949	6.771	0.385
COC(=O)C/N=C(/CC#N)OC	C1–H15	1.087	1.305	-4.008	0.536

CC(=O)N[C@@H]1NC(=O)[C@@H]1Cl

atom	x (Å)	y (Å)	z (Å)	Fx (eV/Å)	Fy (eV/Å)	Fz (eV/Å)
C1	1.459	-1.367	2.048	3.226	5.128	-0.703
C2	0.541	-0.298	1.520	0.057	0.103	-0.011
O3	-0.264	0.293	2.220	-0.006	-0.025	-0.005
N4	0.641	-0.027	0.187	-0.017	0.008	-0.012
C5	-0.288	0.888	-0.392	-0.005	0.006	0.011
N6	-1.670	0.425	-0.487	0.017	0.000	-0.026
C7	-1.747	0.444	-1.852	0.006	0.016	-0.006
O8	-2.608	0.190	-2.644	-0.010	-0.006	-0.004
C9	-0.292	0.961	-1.944	0.006	-0.036	0.019
Cl10	0.831	-0.085	-2.808	-0.004	0.001	-0.002
H11	1.828	-1.057	3.022	0.052	0.083	-0.049
H12	2.293	-1.567	1.382	0.060	0.078	-0.015
H13	0.952	-2.171	2.167	-3.379	-5.376	0.790
H14	1.163	-0.633	-0.423	0.008	0.000	0.000
H15	-0.205	1.852	0.103	0.003	0.000	0.002
H16	-2.364	0.297	0.230	-0.006	0.000	0.016
H17	-0.202	1.963	-2.346	-0.006	0.018	-0.004

COC(=O)[C@@H]1C[C@H]1F

atom	x (Å)	y (Å)	z (Å)	Fx (eV/Å)	Fy (eV/Å)	Fz (eV/Å)
C1	2.439	-0.940	-0.955	0.371	-3.106	5.364
O2	1.619	-0.294	0.028	-0.059	0.027	0.111
C3	0.317	-0.251	-0.282	0.019	-0.012	-0.023
O4	-0.149	-0.713	-1.297	0.020	0.008	0.016
C5	-0.473	0.436	0.758	-0.002	-0.010	-0.009
C6	-1.918	-0.012	0.944	-0.003	-0.018	0.003
C7	-1.626	1.267	0.278	-0.004	0.028	-0.035
F8	-1.874	2.414	0.969	0.000	-0.003	0.010
H9	3.446	-0.904	-0.560	0.018	-0.063	0.077
H10	2.115	-1.967	-1.099	0.033	-0.047	0.101
H11	2.384	-0.475	-1.789	-0.394	3.192	-5.647
H12	0.054	0.795	1.627	-0.003	0.002	0.008
H13	-2.252	-0.831	0.325	0.003	0.000	0.004
H14	-2.297	0.034	1.952	-0.001	0.004	0.006
H15	-1.776	1.377	-0.786	0.002	-0.003	0.014

CO/C=C\C1CCC1

atom	x (Å)	y (Å)	z (Å)	Fx (eV/Å)	Fy (eV/Å)	Fz (eV/Å)
C1	2.344	-1.593	-2.242	-0.146	1.251	-1.864
O2	1.345	-1.133	-1.351	0.109	-0.040	-0.145
C3	1.522	0.154	-0.941	0.035	0.040	0.016
C4	0.666	0.765	-0.121	-0.005	-0.026	-0.017
C5	-0.564	0.157	0.444	0.013	-0.023	-0.008
C6	-0.785	0.217	1.978	-0.002	0.023	0.009
C7	-2.289	0.436	1.710	0.001	0.002	-0.021
C8	-1.911	0.909	0.290	-0.011	-0.024	0.020
H9	2.116	-2.631	-2.458	-0.017	0.052	-0.092
H10	3.334	-1.529	-1.785	-0.003	0.078	-0.085
H11	2.335	-0.963	-3.263	0.050	-1.359	2.180
H12	2.411	0.648	-1.320	-0.028	-0.012	-0.001
H13	0.900	1.786	0.152	0.004	0.019	-0.002
H14	-0.672	-0.870	0.096	-0.004	0.012	0.000
H15	-0.479	-0.644	2.568	0.005	-0.006	0.004
H16	-0.326	1.116	2.391	-0.005	-0.006	0.001
H17	-2.825	1.129	2.354	-0.006	0.000	0.000
H18	-2.826	-0.511	1.680	-0.001	-0.003	0.001
H19	-1.746	1.986	0.267	0.007	0.020	-0.003
H20	-2.554	0.628	-0.542	0.004	0.007	0.005

F[C@@H]1CN1

atom	x (Å)	y (Å)	z (Å)	Fx (eV/Å)	Fy (eV/Å)	Fz (eV/Å)
F1	-1.866	0.301	-0.179	0.029	0.001	-0.015
C2	-0.532	0.250	-0.434	-0.045	0.003	0.099
C3	0.308	-0.678	0.327	-2.996	1.464	1.685
N4	0.298	0.782	0.599	-0.024	0.046	-0.020
H5	-0.329	0.478	-1.470	0.008	0.002	-0.015
H6	1.097	-1.082	-0.123	3.075	-1.541	-1.747
H7	-0.154	-1.261	1.108	-0.051	0.032	0.015
H8	1.109	1.244	0.211	0.004	-0.008	-0.002

C=CO[C@@H](/C=C/CCl)C1CCC1

atom	x (Å)	y (Å)	z (Å)	Fx (eV/Å)	Fy (eV/Å)	Fz (eV/Å)
C1	0.767	2.644	-1.642	-2.445	-5.799	1.929
C2	0.602	2.435	-0.336	-0.045	-0.137	-0.023
O3	0.103	1.337	0.284	0.008	0.030	0.031
C4	-0.431	0.305	-0.534	-0.002	0.005	-0.015
C5	0.636	-0.584	-1.101	0.032	0.013	0.018
C6	1.914	-0.575	-0.728	-0.042	-0.004	-0.030
C7	2.918	-1.513	-1.292	-0.003	-0.014	0.014
Cl8	3.546	-2.610	-0.011	0.005	-0.002	0.001
C9	-1.382	-0.510	0.323	0.008	0.015	0.015
C10	-0.879	-1.074	1.670	0.000	0.051	0.005
C11	-2.282	-0.782	2.251	0.012	-0.003	0.034
C12	-2.516	0.207	1.087	0.014	-0.014	-0.014
H13	0.536	1.910	-2.398	-0.024	-0.055	0.075
H14	1.117	3.481	-1.921	2.505	5.966	-1.995
H15	0.876	3.181	0.397	-0.007	-0.003	-0.007
H16	-1.000	0.768	-1.349	0.009	-0.008	0.003
H17	0.295	-1.311	-1.832	-0.010	-0.010	-0.012
H18	2.260	0.139	0.008	0.007	0.004	0.016
H19	2.490	-2.146	-2.063	0.004	0.005	0.002
H20	3.789	-0.996	-1.683	0.007	0.007	-0.010
H21	-1.790	-1.314	-0.294	-0.011	-0.012	-0.010
H22	-0.515	-2.097	1.687	0.007	-0.022	0.004
H23	-0.127	-0.414	2.101	-0.016	-0.016	-0.013
H24	-2.931	-1.652	2.168	-0.008	0.003	0.001
H25	-2.337	-0.391	3.264	0.000	-0.010	-0.022
H26	-2.212	1.216	1.359	0.001	0.005	0.002
H27	-3.500	0.232	0.624	-0.010	0.007	0.000

COC(=O)C/N=C(/CC#N)OC

atom	x (Å)	y (Å)	z (Å)	Fx (eV/Å)	Fy (eV/Å)	Fz (eV/Å)
C1	-2.784	2.620	-0.667	-2.561	-1.986	1.136
O2	-1.700	2.459	0.255	-0.306	0.037	-0.150
C3	-1.227	1.208	0.344	0.019	-0.157	-0.037
O4	-1.664	0.280	-0.283	0.044	0.048	0.040
C5	-0.080	1.159	1.334	-0.013	-0.010	0.025
N6	0.318	-0.201	1.633	-0.011	0.037	0.007
C7	0.871	-0.837	0.690	0.011	-0.041	0.003
C8	1.207	-2.294	0.898	0.015	0.025	0.011
C9	2.628	-2.580	0.696	-0.023	0.010	0.015
N10	3.750	-2.798	0.523	0.016	-0.006	-0.011
O11	1.214	-0.250	-0.476	-0.002	-0.007	-0.008
C12	1.186	-1.046	-1.662	0.006	0.009	-0.022
H13	-2.473	2.333	-1.668	-0.142	-0.154	0.065
H14	-3.042	3.671	-0.631	-0.141	-0.076	0.086
H15	-3.797	1.882	-0.305	3.091	2.278	-1.150
H16	-0.408	1.645	2.250	0.005	-0.002	0.000
H17	0.733	1.754	0.914	0.004	0.009	-0.007
H18	0.923	-2.544	1.915	0.003	-0.003	-0.009
H19	0.628	-2.918	0.217	-0.012	-0.010	-0.009
H20	0.186	-1.448	-1.818	0.001	0.008	0.005
H21	1.435	-0.371	-2.473	-0.004	-0.007	0.012
H22	1.925	-1.844	-1.626	0.001	-0.004	0.000